**Geometry and vibrations of C=C(Cl)c1cccc(SC)c1, C9H9ClS, computed (gas phase, Å, at the energy minimum)**

Harmonic vibrations (cm^-1): 38, 53, 111, 131, 180, 230, 255, 313, 339, 362, 415, 450, 480, 531, 610, 666, 688, 724, 739, 759, 801, 879, 892, 898, 916, 976, 990, 992, 1013, 1087, 1118, 1141, 1191, 1256, 1306, 1346, 1363, 1418, 1449, 1478, 1493, 1513, 1617, 1632, 1663, 3046, 3137, 3148, 3170, 3180, 3195, 3209, 3226, 3269
Zero-point energy: 95.9 kcal/mol
Entropy at 298.15 K (vibrations below 60 cm^-1 counted as 60): 435.7 J/(mol K)
Rotational constants (GHz): 1.258, 0.554, 0.395

20
C=C(Cl)c1cccc(SC)c1 C9H9ClS
C 0.288 -0.251 -0.267
Cl 2.656 1.659 0.139
S -0.594 -2.467 -1.706
C -1.253 1.290 0.769
H 1.352 -3.503 -2.473
H -2.919 -1.184 -0.847
C 1.182 1.664 1.066
H 2.005 2.899 2.561
H 1.307 -0.539 -0.474
C 1.187 -2.607 -1.879
C -0.778 -1.005 -0.748
H 1.602 -1.750 -2.405
C 1.151 2.339 2.215
C -2.088 -0.605 -0.467
C -2.316 0.537 0.285
H -1.439 2.195 1.329
H 0.260 2.317 2.825
H 1.671 -2.729 -0.913
H -3.331 0.850 0.486
C 0.057 0.892 0.504